# Electron affinities of radicals, computed (gas phase, 298.15 K, ±2 kJ/mol)

radical                             anion                               electron affinity (kJ/mol)
CC(C)(C)C1=Cc2cccc(C(C)(C)C)c2[N]1  CC(C)(C)c1cc2cccc(C(C)(C)C)c2[n-]1  245.0
[C]#Cc1nc(C(=O)O)cs1                [C-]#Cc1nc(C(=O)O)cs1               397.7
C#Cc1nc(C([O])=O)cs1                C#Cc1nc(C(=O)[O-])cs1               364.7
[NH]CC(=O)Cl                        [NH-]CC(=O)Cl                       160.2
N[CH]C(=O)Cl                        N[CH-]C(=O)Cl                       169.1
COC(=O)C1=Cc2cccc(C(F)(F)F)c2[N]1   COC(=O)c1cc2cccc(C(F)(F)F)c2[n-]1   316.3
[NH]c1cc(SCOC(F)(F)F)nnn1           [NH-]c1cc(SCOC(F)(F)F)nnn1          326.5
[C]#CCC=CCC(F)(F)F                  [C-]#CCC=CCC(F)(F)F                 302.9
CC(C)(C)N1CC[N]CC1                  CC(C)(C)N1CC[N-]CC1                 79.9
CC(C)CS[CH]C#N                      CC(C)CS[CH-]C#N                     173.7
[C]#CCC(=O)c1cccc(F)c1              [C-]#CCC(=O)c1cccc(F)c1             329.9
C#C[CH]C(=O)c1cccc(F)c1             C#C[CH-]C(=O)c1cccc(F)c1            238.8